## Computed geometry and vibrations of CO/C(CO)=N/Cc1ccncc1, C9H12N2O2 (isolated molecules, Å, at the energy minimum)

Harmonic vibrations (cm^-1): 17, 25, 28, 80, 145, 183, 190, 196, 225, 242, 282, 308, 385, 418, 484, 524, 552, 613, 645, 678, 737, 809, 833, 847, 894, 974, 999, 1007, 1008, 1032, 1067, 1087, 1096, 1112, 1126, 1188, 1219, 1228, 1242, 1272, 1274, 1280, 1315, 1323, 1355, 1401, 1444, 1452, 1469, 1481, 1491, 1508, 1511, 1531, 1612, 1650, 1738, 2988, 3007, 3023, 3056, 3062, 3144, 3167, 3171, 3177, 3184, 3222, 3823
Zero-point energy: 5.570 eV
Entropy at 298.15 K (vibrations below 60 cm^-1 counted as 60): 475.4 J/(mol K)
Rotational constants (GHz): 1.931, 0.351, 0.299

25
C9H12N2O2
C -0.3587 -0.1339 -0.8061
H -3.0418 0.1359 -0.3855
H -0.9277 1.1334 4.1406
H 0.2662 1.3227 2.8217
N -0.4565 0.1966 0.6020
C 2.0667 -0.6842 -0.2757
H 2.7707 -1.7410 -3.8505
H -2.4644 1.7878 -0.5620
C 1.0192 -0.6146 -1.1829
C -1.5422 0.7047 1.0054
H 1.9135 -0.3960 0.7528
H -0.5987 0.7308 -1.4355
O -1.7190 1.0452 2.2950
H 0.5015 -0.9724 -3.2476
C -0.6150 0.7852 3.1629
H 4.1393 -1.1883 -0.0245
O -3.8674 1.4735 0.9143
H -0.3959 -0.2794 3.1811
C 1.2793 -1.0034 -2.4953
C -2.7596 1.0310 0.1734
C 2.5525 -1.4348 -2.8354
H -1.0785 -0.9173 -1.0683
N 3.5700 -1.5031 -1.9706
C 3.3094 -1.1297 -0.7173
H -3.5630 1.6511 1.8080